## Conformers (calculated, isolated molecules, atoms numbered as in the SMILES, hydrogens last, from a machine-learned potential, ±0.1 kcal/mol)

### CS(=O)(=O)[C@H]1NCC[C@]2(S(=O)(=O)c3ccon3)[C@@H](S)CCC[C@H]12

| conformer | shape | ΔE (kcal/mol) |
| --- | --- | --- |
| 1 | C1-S2-C5-N6 -75°; C8-C9-S10-O11 -45°; C9-S10-C13-C14 -108°; C9-C18-S19-H36 66°; S2 on C5 equatorial; S10 on C9 equatorial; C18 on C9 axial; C22 on C23 equatorial; C8 on C9 equatorial; S10 on C9 axial; S19 on C18 equatorial; C5 on C23 axial; hydrogen bond N6-H···O3 2.22 Å | 0.00 |
| 2 | C1-S2-C5-N6 165°; C8-C9-S10-O11 173°; C9-S10-C13-C14 -99°; C9-C18-S19-H36 65° | 0.26 |
| 3 | C1-S2-C5-N6 51°; C8-C9-S10-O11 79°; C9-S10-C13-C14 93°; C9-C18-S19-H36 74°; S2 on C5 equatorial; S10 on C9 equatorial; C18 on C9 axial; C22 on C23 equatorial; C8 on C9 equatorial; S10 on C9 axial; S19 on C18 equatorial; C5 on C23 axial | 0.71 |
| 4 | C1-S2-C5-N6 167°; C8-C9-S10-O11 72°; C9-S10-C13-C14 -123°; C9-C18-S19-H36 85° | 1.88 |
| 5 | C1-S2-C5-N6 50°; C8-C9-S10-O11 60°; C9-S10-C13-C14 82°; C9-C18-S19-H36 -99°; S2 on C5 equatorial; S10 on C9 equatorial; C18 on C9 axial; C22 on C23 equatorial; C8 on C9 equatorial; S10 on C9 axial; S19 on C18 equatorial; C5 on C23 axial | 4.55 |

### CS(=O)(=O)[C@H]1NCC[C@H]2O[C@@H](N)O[C@@H]2O1

| conformer | shape | ΔE (kcal/mol) |
| --- | --- | --- |
| 1 | C1-S2-C5-N6 -164°; O10-C11-N12-H27 -170°; hydrogen bond N6-H···O4 2.28 Å | 0.00 |
| 2 | C1-S2-C5-N6 -163°; O10-C11-N12-H27 51°; hydrogen bond N6-H···O4 2.27 Å | 0.22 |
| 3 | C1-S2-C5-N6 175°; O10-C11-N12-H27 66° | 1.75 |

### CS(=O)(=O)[C@H]1NCC[C@@H]2O[C@H](N)O[C@@H]2O1

| conformer | shape | ΔE (kcal/mol) |
| --- | --- | --- |
| 1 | C1-S2-C5-N6 -163°; O10-C11-N12-H27 173° | 0.00 |
| 2 | C1-S2-C5-N6 -163°; O10-C11-N12-H27 72° | 0.19 |
| 3 | C1-S2-C5-N6 176°; O10-C11-N12-H27 71° | 0.77 |
| 4 | C1-S2-C5-N6 -164°; O10-C11-N12-H27 72° | 3.11 |

### CS(=O)(=O)[C@H]1NCCCO1

| conformer | shape | ΔE (kcal/mol) |
| --- | --- | --- |
| 1 | C1-S2-C5-N6 -69°; S2 on C5 equatorial | 0.00 |
| 2 | C1-S2-C5-N6 -161°; S2 on C5 equatorial | 0.17 |
| 3 | C1-S2-C5-N6 66°; S2 on C5 equatorial | 1.05 |
| 4 | C1-S2-C5-N6 174°; S2 on C5 equatorial | 3.24 |
| 5 | C1-S2-C5-N6 -166° | 3.34 |

### CS(=O)(=O)[C@H]1NCCO[C@H]2CCCC[C@H]12

| conformer | shape | ΔE (kcal/mol) |
| --- | --- | --- |
| 1 | C1-S2-C5-N6 -88°; O9 on C10 equatorial; C5 on C15 equatorial | 0.00 |
| 2 | C1-S2-C5-N6 159°; O9 on C10 equatorial; C5 on C15 equatorial | 0.56 |
| 3 | C1-S2-C5-N6 52°; O9 on C10 equatorial; C5 on C15 equatorial | 1.18 |

### CS(=O)(=O)[C@H]1NCCO[C@H]2CCCC[C@@H]12

| conformer | shape | ΔE (kcal/mol) |
| --- | --- | --- |
| 1 | C1-S2-C5-N6 63°; O9 on C10 axial; C5 on C15 equatorial | 0.00 |
| 2 | C1-S2-C5-N6 -62°; O9 on C10 axial; C5 on C15 equatorial | 1.68 |
| 3 | C1-S2-C5-N6 -39°; O9 on C10 axial; C5 on C15 equatorial | 3.79 |
| 4 | C1-S2-C5-N6 -173°; O9 on C10 axial; C5 on C15 equatorial | 5.21 |
| 5 | C1-S2-C5-N6 65° | 5.80 |